Bond dissociation enthalpy by substituent, computed (isolated molecules, 298.15 K, machine-learned potential, ±0.5 kcal/mol):

| substituent | molecule | product | bond dissociation enthalpy (kcal/mol) |
| --- | --- | --- | --- |
| formyl | C=Cc1ccc2ccc(C=O)nc2c1 | C=Cc1[c]cc2ccc(C=O)nc2c1 + [H] | 112.4 |
| methyl | C=Cc1ccc2ccc(C)nc2c1 | C=Cc1[c]cc2ccc(C)nc2c1 + [H] | 112.4 |
| cyclopropyl | C=Cc1ccc2ccc(C3CC3)nc2c1 | C=Cc1[c]cc2ccc(C3CC3)nc2c1 + [H] | 112.4 |
| trifluoromethyl | C=Cc1ccc2ccc(C(F)(F)F)nc2c1 | C=Cc1[c]cc2ccc(C(F)(F)F)nc2c1 + [H] | 112.5 |
| cyano | C=Cc1ccc2ccc(C#N)nc2c1 | C=Cc1[c]cc2ccc(C#N)nc2c1 + [H] | 112.5 |
| amino | C=Cc1ccc2ccc(N)nc2c1 | C=Cc1[c]cc2ccc(N)nc2c1 + [H] | 112.6 |
| ethynyl | C#Cc1ccc2ccc(C=C)cc2n1 | C#Cc1ccc2c[c]c(C=C)cc2n1 + [H] | 112.4 |
| fluoro | C=Cc1ccc2ccc(F)nc2c1 | C=Cc1[c]cc2ccc(F)nc2c1 + [H] | 112.6 |

| substituent | molecule | product | bond dissociation enthalpy (kcal/mol) |
| --- | --- | --- | --- |
| hydroxymethyl | OCc1ccc(F)s1 | OCc1[c]cc(F)s1 + [H] | 115.4 |
| cyclopropyl | Fc1ccc(C2CC2)s1 | Fc1c[c]c(C2CC2)s1 + [H] | 115.4 |
| acetyl | CC(=O)c1ccc(F)s1 | CC(=O)c1[c]cc(F)s1 + [H] | 115.2 |
| bromo | Fc1ccc(Br)s1 | Fc1c[c]c(Br)s1 + [H] | 116.8 |
| amino | Nc1ccc(F)s1 | Nc1[c]cc(F)s1 + [H] | 115.8 |
| methoxy | COc1ccc(F)s1 | COc1[c]cc(F)s1 + [H] | 116.3 |
| hydroxy | Oc1ccc(F)s1 | Oc1[c]cc(F)s1 + [H] | 116.5 |
| phenyl | Fc1ccc(-c2ccccc2)s1 | Fc1c[c]c(-c2ccccc2)s1 + [H] | 114.7 |

| substituent | molecule | product | bond dissociation enthalpy (kcal/mol) |
| --- | --- | --- | --- |
| H | C#CCC(C)F | C#CCC([CH2])F + [H] | 103.3 |
| amino | C#CCC(F)CN | C#CCC(F)[CH]N + [H] | 92.4 |
| 4-methylphenyl | C#CCC(F)Cc1ccc(C)cc1 | C#CCC(F)[CH]c1ccc(C)cc1 + [H] | 91.4 |
| 2-thienyl | C#CCC(F)Cc1cccs1 | C#CCC(F)[CH]c1cccs1 + [H] | 88.4 |
| isopropyl | C#CCC(F)CC(C)C | C#CCC(F)[CH]C(C)C + [H] | 100.5 |
| isopropenyl | C#CCC(F)CC(=C)C | C#CCC(F)[CH]C(=C)C + [H] | 88.8 |
| cyclobutyl | C#CCC(F)CC1CCC1 | C#CCC(F)[CH]C1CCC1 + [H] | 99.7 |